**Conformers of C#Cc1nc2ccc(Cc3ccccc3)cc2[nH]1 (computed, gas phase, atoms numbered as in the SMILES, hydrogens last, ±0.004 eV)**

| conformer | shape | ΔE (eV) |
| --- | --- | --- |
| 1 | C7-C8-C9-C10 141°; C8-C9-C10-C11 -62° | 0.000 |
| 2 | C7-C8-C9-C10 -59°; C8-C9-C10-C11 120° | 0.003 |
| 3 | C7-C8-C9-C10 67°; C8-C9-C10-C11 40° | 0.004 |
| 4 | C7-C8-C9-C10 -53°; C8-C9-C10-C11 -61° | 0.004 |
| 5 | C7-C8-C9-C10 -107°; C8-C9-C10-C11 -108° | 0.016 |